## Calculated acidities (isolated molecules, 298.15 K, machine-learned potential, ±0.5 kcal/mol)

### COCC=CC(=O)CO

| ion formed | atom | deprotonation enthalpy (kcal/mol) |
| --- | --- | --- |
| COCC=CC(=O)[CH-]O | C | 352.2 |
| COCC=CC(=O)C[O-] | O | 366.8 |

### COCC=CC(=O)CS

| ion formed | atom | deprotonation enthalpy (kcal/mol) |
| --- | --- | --- |
| COCC=CC(=O)C[S-] | S | 342.6 |
| COCC=CC(=O)[CH-]S | C | 350.3 |

### COCC=CC(=O)C[N+](=O)[O-]

| ion formed | atom | deprotonation enthalpy (kcal/mol) |
| --- | --- | --- |
| COCC=CC(=O)[CH-][N+](=O)[O-] | C | 329.4 |

### COCC=CC(=O)Cc1ccccc1

| ion formed | atom | deprotonation enthalpy (kcal/mol) |
| --- | --- | --- |
| COCC=CC(=O)[CH-]c1ccccc1 | C | 345.6 |

### CS(=O)(=O)CC(=O)C=CCC#N

| ion formed | atom | deprotonation enthalpy (kcal/mol) |
| --- | --- | --- |
| CS(=O)(=O)CC(=O)C=C[CH-]C#N | C | 321.2 |
| CS(=O)(=O)[CH-]C(=O)C=CCC#N | C | 331.5 |
| [CH2-]S(=O)(=O)CC(=O)C=CCC#N | C | 354.9 |

### CS(=O)(=O)CC(=O)C=CCC(F)(F)F

| ion formed | atom | deprotonation enthalpy (kcal/mol) |
| --- | --- | --- |
| CS(=O)(=O)[CH-]C(=O)C=CCC(F)(F)F | C | 332.6 |
| [CH2-]S(=O)(=O)CC(=O)C=CCC(F)(F)F | C | 355.9 |